## Bond dissociation enthalpies of O=[N+]([O-])c1ccc2cccnc2c1, calculated (isolated molecules, 298.15 K, ±0.6 kcal/mol)

bond: radicals formed; bond dissociation enthalpy (kcal/mol)
C-H: O=[N+]([O-])c1[c]c2ncccc2cc1 + [H] (hydrogen atom); 117.9
C-H: O=[N+]([O-])c1[c]cc2cccnc2c1 + [H] (hydrogen atom); 115.8
C-H: O=[N+]([O-])c1ccc2c[c]cnc2c1 + [H] (hydrogen atom); 113.7
C-H: O=[N+]([O-])c1c[c]c2cccnc2c1 + [H] (hydrogen atom); 113.6
C-H: O=[N+]([O-])c1ccc2[c]ccnc2c1 + [H] (hydrogen atom); 112.8
C-H: O=[N+]([O-])c1ccc2cc[c]nc2c1 + [H] (hydrogen atom); 106.7
C-N: O=[N+][O-] + [c]1ccc2cccnc2c1; 72.8